Conformers of CC(=O)OCNCCl (computed, gas phase, atoms numbered as in the SMILES, hydrogens last, ±0.4 kJ/mol)

conformer: shape | ΔE (kJ/mol)
1: C1-C2-O4-C5 -174°; C2-O4-C5-N6 66°; O4-C5-N6-C7 66°; C5-N6-C7-Cl8 -76° | 0.0
2: C1-C2-O4-C5 178°; C2-O4-C5-N6 -69°; O4-C5-N6-C7 -139°; C5-N6-C7-Cl8 -64° | 8.4
3: C1-C2-O4-C5 -179°; C2-O4-C5-N6 175°; O4-C5-N6-C7 -77°; C5-N6-C7-Cl8 73° | 12.7
4: C1-C2-O4-C5 180°; C2-O4-C5-N6 71°; O4-C5-N6-C7 63°; C5-N6-C7-Cl8 82° | 13.2
5: C1-C2-O4-C5 -178°; C2-O4-C5-N6 -176°; O4-C5-N6-C7 -77°; C5-N6-C7-Cl8 -65° | 15.6